Enthalpies of homolysis (calculated, isolated molecules, 298.15 K, ±0.5 kcal/mol):

**C#CCCC(CO)S(C)(=O)=O**

bond	radicals formed	enthalpy of homolysis (kcal/mol)
C-S	C#CCCC(CO)[S](=O)=O + [CH3] (methyl radical)	72.7
C-S	C#CCC[CH]CO + C[S](=O)=O	73.7
C-C	C#C[CH2] + [CH2]C(CO)S(C)(=O)=O	78.3
C-C	C#CCC[CH]S(C)(=O)=O + [CH2]O	88.3
C-H	C#C[CH]CC(CO)S(C)(=O)=O + [H] (hydrogen atom)	89.3
C-C	C#CC[CH2] + CS(=O)(=O)[CH]CO	91.8
C-H	C#CCCC([CH]O)S(C)(=O)=O + [H] (hydrogen atom)	94.8
C-O	C#CCCC([CH2])S(C)(=O)=O + [OH] (hydroxyl radical)	94.9
C-H	C#CCC[C](CO)S(C)(=O)=O + [H] (hydrogen atom)	97.9
C-H	C#CC[CH]C(CO)S(C)(=O)=O + [H] (hydrogen atom)	99.0
C-H	C#CCCC(CO)S([CH2])(=O)=O + [H] (hydrogen atom)	104.1
O-H	C#CCCC(C[O])S(C)(=O)=O + [H] (hydrogen atom)	107.0
C-C	[C]#C + [CH2]CC(CO)S(C)(=O)=O	125.9
C-H	[C]#CCCC(CO)S(C)(=O)=O + [H] (hydrogen atom)	133.4

**C=C(C)C(C)CO**

bond	radicals formed	enthalpy of homolysis (kcal/mol)
C-C	C=C(C)[CH]C + [CH2]O	73.5
C-C	C=C(C)[CH]CO + [CH3] (methyl radical)	78.4
C-H	C=C(C)[C](C)CO + [H] (hydrogen atom)	87.3
C-H	[CH2]C(=C)C(C)CO + [H] (hydrogen atom)	88.7
C-H	C=C(C)C(C)[CH]O + [H] (hydrogen atom)	94.3
C-O	[CH2]C(C)C(=C)C + [OH] (hydroxyl radical)	95.7
C-C	C=[C]C + C[CH]CO	97.9
C-C	C=[C]C(C)CO + [CH3] (methyl radical)	98.8
C-H	[CH2]C(CO)C(=C)C + [H] (hydrogen atom)	102.0
O-H	C=C(C)C(C)C[O] + [H] (hydrogen atom)	106.3
C-H	[CH]=C(C)C(C)CO + [H] (hydrogen atom)	111.9

**C=C(C)C(CO)CCOC**

bond	radicals formed	enthalpy of homolysis (kcal/mol)
C-C	C=C(C)[CH]CCOC + [CH2]O	73.6
C-C	C=C(C)[CH]CO + [CH2]COC	78.4
C-O	C=C(C)C(CO)CC[O] + [CH3] (methyl radical)	83.9
C-H	C=C(C)[C](CO)CCOC + [H] (hydrogen atom)	84.0
C-O	[CH2]CC(CO)C(=C)C + C[O] (methoxy radical)	85.3
C-C	[CH2]C(CO)C(=C)C + [CH2]OC	86.7
C-H	[CH2]C(=C)C(CO)CCOC + [H] (hydrogen atom)	88.7
C-O	[CH2]C(CCOC)C(=C)C + [OH] (hydroxyl radical)	94.6
C-H	C=C(C)C([CH]O)CCOC + [H] (hydrogen atom)	94.7
C-H	C=C(C)C(CO)C[CH]OC + [H] (hydrogen atom)	94.8
C-C	C=[C]C + COCC[CH]CO	95.3
C-H	[CH2]OCCC(CO)C(=C)C + [H] (hydrogen atom)	96.2
C-C	C=[C]C(CO)CCOC + [CH3] (methyl radical)	97.5
C-H	C=C(C)C([CH]COC)CO + [H] (hydrogen atom)	98.8
O-H	C=C(C)C(C[O])CCOC + [H] (hydrogen atom)	106.0
C-H	[CH]=C(C)C(CO)CCOC + [H] (hydrogen atom)	111.2

**C=C(C)C(CO)C[Si](C)(C)C**

bond	radicals formed	enthalpy of homolysis (kcal/mol)
C-C	C=C(C)[CH]C[Si](C)(C)C + [CH2]O	71.6
C-C	C=C(C)[CH]CO + [CH2][Si](C)(C)C	75.9
C-H	C=C(C)[C](CO)C[Si](C)(C)C + [H] (hydrogen atom)	85.1
C-H	[CH2]C(=C)C(CO)C[Si](C)(C)C + [H] (hydrogen atom)	88.8
C-Si	[CH2]C(CO)C(=C)C + C[Si](C)C	91.1
C-Si	C=C(C)C(CO)C[Si](C)C + [CH3] (methyl radical)	92.9
C-H	C=C(C)C([CH]O)C[Si](C)(C)C + [H] (hydrogen atom)	95.1
C-O	[CH2]C(C[Si](C)(C)C)C(=C)C + [OH] (hydroxyl radical)	96.1
C-C	C=[C]C + C[Si](C)(C)C[CH]CO	96.4
C-H	C=C(C)C([CH][Si](C)(C)C)CO + [H] (hydrogen atom)	97.5
C-C	C=[C]C(CO)C[Si](C)(C)C + [CH3] (methyl radical)	99.2
C-H	[CH2][Si](C)(C)CC(CO)C(=C)C + [H] (hydrogen atom)	101.0
O-H	C=C(C)C(C[O])C[Si](C)(C)C + [H] (hydrogen atom)	106.5
C-H	[CH]=C(C)C(CO)C[Si](C)(C)C + [H] (hydrogen atom)	111.8